Calculated bonds broken and formed (gas phase, 298.15 K, bond dissociation enthalpies in kJ/mol, machine-learned potential, ±1.9 kJ/mol)

[N-]=[N+]=NCC(F)F + hydrogen fluoride (F) -> [N-]=[N+]=NCC(F)(F)F + hydrogen ([H][H]): ΔH 32 kJ/mol
  broken: C-H in [N-]=[N+]=NCC(F)F 427, F-H in hydrogen fluoride (F) 570
  formed: C-F in [N-]=[N+]=NCC(F)(F)F 530, H-H in hydrogen ([H][H]) 435